Isomers of C5H10O2Si, computed (gas phase, 298.15 K, machine-learned potential, ±0.18 kcal/mol)

| isomer | ΔH relative to the lowest isomer listed (kcal/mol) |
| --- | --- |
| O=C(O)C[C@@H]1C[C@@H]1[SiH3] | 1.1 |
| O=C(O)C[C@@H]1C[C@H]1[SiH3] | 0.0 |